# Computed bond lengths and angles (gas phase, atoms numbered as in the SMILES, hydrogens last)

## C[C@H]1[C@@H](C(=O)[C@H](C(F)F)[N+](=O)[O-])COC[C@]1(P(C)C)C(C)(C)C

bond: length (Å)
- C1-C2: 1.531
- C2-C3: 1.553
- C3-C4: 1.502
- C4=O5: 1.205
- C4-C6: 1.545
- C6-C7: 1.520
- C7-F8: 1.348
- C7-F9: 1.358
- C6-N10: 1.492
- N10=O11: 1.221
- N10-O12: 1.217
- C3-C13: 1.517
- C13-O14: 1.423
- O14-C15: 1.419
- C15-C16: 1.532
- C16-P17: 1.920
- P17-C18: 1.845
- P17-C19: 1.846
- C16-C20: 1.585
- C20-C21: 1.538
- C20-C22: 1.533
- C20-C23: 1.535
- C16-C2: 1.578
- C1-H24: 1.087
- C1-H25: 1.090
- C1-H26: 1.089
- C2-H27: 1.089
- C3-H28: 1.093
- C6-H29: 1.087
- C7-H30: 1.086
- C13-H31: 1.091
- C13-H32: 1.092
- C15-H33: 1.093
- C15-H34: 1.086
- C18-H35: 1.087
- C18-H36: 1.092
- C18-H37: 1.084
- C19-H38: 1.091
- C19-H39: 1.086
- C19-H40: 1.090
- C21-H41: 1.091
- C21-H42: 1.089
- C21-H43: 1.090
- C22-H44: 1.090
- C22-H45: 1.089
- C22-H46: 1.091
- C23-H47: 1.091
- C23-H48: 1.090
- C23-H49: 1.089

angle: value (degrees)
- C1-C2-C3: 111.8
- C1-C2-C16: 117.4
- C3-C2-C16: 109.8
- C2-C3-C4: 110.7
- C2-C3-C13: 111.9
- C4-C3-C13: 110.9
- C3-C4-O5: 125.0
- C3-C4-C6: 115.4
- O5-C4-C6: 119.5
- C4-C6-C7: 109.8
- C4-C6-N10: 108.8
- C7-C6-N10: 109.8
- C6-C7-F8: 109.5
- C6-C7-F9: 107.7

## NC(=O)c1cccc(C(=O)CC(=O)O)c1

bond: length (Å)
- N1-C2: 1.361
- C2=O3: 1.216
- C2-C4: 1.500
- C4:C5: 1.397
- C5:C6: 1.387
- C6:C7: 1.391
- C7:C8: 1.395
- C8-C9: 1.486
- C9=O10: 1.223
- C9-C11: 1.511
- C11-C12: 1.528
- C12=O13: 1.200
- C12-O14: 1.329
- C8:C15: 1.397
- C15:C4: 1.388
- N1-H16: 1.004
- N1-H17: 1.002
- C5-H18: 1.080
- C6-H19: 1.080
- C7-H20: 1.080
- C11-H21: 1.091
- C11-H22: 1.091
- O14-H23: 0.979
- C15-H24: 1.081

angle: value (degrees)
- N1-C2-O3: 122.5
- N1-C2-C4: 116.3
- O3-C2-C4: 121.2
- C2-C4-C5: 117.2
- C2-C4-C15: 123.2
- C5-C4-C15: 119.6
- C4-C5-C6: 120.3
- C5-C6-C7: 120.1
- C6-C7-C8: 120.0
- C7-C8-C9: 122.4
- C7-C8-C15: 119.7
- C9-C8-C15: 117.9
- C8-C9-O10: 120.0
- C8-C9-C11: 118.2

## FC[C@H]1CCC=C1Br

bond: length (Å)
- F1-C2: 1.388
- C2-C3: 1.515
- C3-C4: 1.540
- C4-C5: 1.543
- C5-C6: 1.506
- C6=C7: 1.331
- C7-Br8: 1.880
- C7-C3: 1.505
- C2-H9: 1.091
- C2-H10: 1.089
- C3-H11: 1.090
- C4-H12: 1.089
- C4-H13: 1.088
- C5-H14: 1.089
- C5-H15: 1.093
- C6-H16: 1.079

angle: value (degrees)
- F1-C2-C3: 109.5
- C2-C3-C4: 112.9
- C2-C3-C7: 109.9
- C4-C3-C7: 101.5
- C3-C4-C5: 105.9
- C4-C5-C6: 103.3
- C5-C6-C7: 110.4
- C6-C7-Br8: 125.5
- C6-C7-C3: 113.7
- Br8-C7-C3: 120.8

## CC(=O)[C@H]1CCCC[C@H]1NN

bond: length (Å)
- C1-C2: 1.509
- C2=O3: 1.214
- C2-C4: 1.518
- C4-C5: 1.535
- C5-C6: 1.526
- C6-C7: 1.524
- C7-C8: 1.524
- C8-C9: 1.527
- C9-N10: 1.464
- N10-N11: 1.426
- C9-C4: 1.531
- C1-H12: 1.091
- C1-H13: 1.089
- C1-H14: 1.086
- C4-H15: 1.099
- C5-H16: 1.091
- C5-H17: 1.090
- C6-H18: 1.095
- C6-H19: 1.091
- C7-H20: 1.091
- C7-H21: 1.091
- C8-H22: 1.094
- C8-H23: 1.090
- C9-H24: 1.101
- N10-H25: 1.011
- N11-H26: 1.011
- N11-H27: 1.018

angle: value (degrees)
- C1-C2-O3: 120.7
- C1-C2-C4: 117.2
- O3-C2-C4: 122.1
- C2-C4-C5: 112.5
- C2-C4-C9: 113.1
- C5-C4-C9: 111.6
- C4-C5-C6: 110.7
- C5-C6-C7: 111.6
- C6-C7-C8: 110.7
- C7-C8-C9: 111.7
- C8-C9-N10: 110.6
- C8-C9-C4: 109.0
- N10-C9-C4: 109.4
- C9-N10-N11: 113.9